Vibrations (calculated, isolated molecules, harmonic):

CC[C@@H](F)N(C)[C@@H]1[C@H](CN)c2c(noc2NC)C[C@@H]1C(F)(F)F, C14H22F4N4O

Harmonic vibrations (cm^-1): 27, 37, 47, 62, 72, 83, 102, 106, 112, 124, 139, 154, 166, 186, 205, 212, 219, 231, 242, 248, 270, 284, 296, 304, 329, 340, 361, 374, 435, 450, 470, 490, 528, 543, 577, 599, 602, 632, 660, 689, 705, 736, 749, 766, 774, 803, 840, 872, 892, 906, 920, 927, 954, 993, 1014, 1016, 1030, 1057, 1079, 1090, 1102, 1110, 1132, 1137, 1151, 1152, 1159, 1165, 1175, 1200, 1203, 1219, 1231, 1263, 1283, 1300, 1302, 1308, 1313, 1321, 1336, 1341, 1358, 1365, 1384, 1405, 1419, 1420, 1430, 1441, 1458, 1463, 1478, 1488, 1494, 1496, 1500, 1508, 1509, 1517, 1518, 1521, 1530, 1537, 1579, 1655, 1696, 2952, 3000, 3022, 3028, 3038, 3042, 3048, 3057, 3075, 3082, 3094, 3097, 3105, 3108, 3119, 3127, 3137, 3146, 3149, 3446, 3491, 3574
Zero-point energy: 975.7 kJ/mol
Entropy at 298.15 K (vibrations below 60 cm^-1 counted as 60): 669.6 J/(mol K)
Rotational constants (GHz): 0.358, 0.190, 0.145

CC[C@@H](F)N(C)[C@H]1[C@@H](CN)c2c(noc2NC)C[C@@H]1C(F)(F)F, C14H22F4N4O

Harmonic vibrations (cm^-1): 26, 40, 47, 60, 66, 100, 108, 115, 124, 132, 148, 171, 176, 178, 194, 199, 217, 224, 232, 252, 270, 288, 299, 303, 325, 344, 356, 379, 439, 456, 467, 489, 521, 549, 565, 594, 612, 622, 657, 676, 694, 727, 759, 765, 795, 822, 852, 862, 882, 893, 917, 923, 940, 987, 1015, 1026, 1043, 1061, 1082, 1087, 1104, 1112, 1118, 1127, 1147, 1150, 1155, 1158, 1165, 1198, 1209, 1219, 1239, 1263, 1279, 1295, 1299, 1302, 1312, 1315, 1332, 1339, 1350, 1373, 1376, 1413, 1417, 1420, 1438, 1446, 1460, 1462, 1476, 1490, 1491, 1497, 1502, 1506, 1509, 1514, 1518, 1520, 1528, 1531, 1586, 1655, 1714, 2949, 3016, 3026, 3032, 3044, 3047, 3054, 3064, 3078, 3088, 3094, 3103, 3112, 3116, 3121, 3131, 3136, 3138, 3151, 3439, 3491, 3574
Zero-point energy: 976.1 kJ/mol
Entropy at 298.15 K (vibrations below 60 cm^-1 counted as 60): 666.4 J/(mol K)
Rotational constants (GHz): 0.308, 0.211, 0.152

CC[C@@H](F)N(C)[C@H]1[C@H](C(F)(F)F)Cc2noc(NC)c2[C@@H]1CN, C14H22F4N4O

Harmonic vibrations (cm^-1): 10, 46, 53, 59, 80, 88, 110, 116, 130, 142, 148, 154, 178, 182, 197, 206, 223, 230, 253, 271, 277, 280, 297, 305, 328, 360, 380, 411, 439, 458, 471, 518, 532, 545, 586, 590, 607, 621, 652, 691, 706, 718, 743, 769, 781, 814, 839, 880, 889, 906, 911, 930, 972, 984, 1010, 1027, 1035, 1047, 1064, 1092, 1101, 1112, 1121, 1142, 1144, 1152, 1158, 1161, 1173, 1191, 1206, 1216, 1220, 1231, 1265, 1283, 1302, 1310, 1325, 1340, 1346, 1362, 1366, 1382, 1386, 1398, 1417, 1420, 1424, 1442, 1453, 1458, 1495, 1496, 1496, 1498, 1503, 1504, 1510, 1515, 1522, 1523, 1524, 1530, 1585, 1653, 1698, 2998, 3009, 3025, 3042, 3063, 3068, 3071, 3075, 3080, 3090, 3091, 3105, 3106, 3106, 3126, 3127, 3130, 3131, 3147, 3456, 3490, 3573
Zero-point energy: 978.0 kJ/mol
Entropy at 298.15 K (vibrations below 60 cm^-1 counted as 60): 660.3 J/(mol K)
Rotational constants (GHz): 0.315, 0.231, 0.184

CC[C@@H](F)Oc1cc(OC(=O)n2cccn2)c(N)nn1, C11H12FN5O3

Harmonic vibrations (cm^-1): 17, 22, 40, 51, 60, 84, 91, 124, 140, 161, 177, 222, 234, 246, 267, 312, 355, 374, 384, 437, 450, 496, 508, 526, 529, 592, 601, 622, 629, 653, 676, 762, 766, 780, 784, 790, 824, 869, 886, 905, 916, 920, 926, 949, 977, 988, 1053, 1067, 1087, 1111, 1120, 1141, 1155, 1189, 1206, 1213, 1241, 1287, 1298, 1311, 1340, 1383, 1389, 1401, 1420, 1426, 1438, 1452, 1467, 1489, 1502, 1509, 1519, 1579, 1609, 1630, 1673, 1828, 3048, 3059, 3101, 3118, 3128, 3139, 3255, 3271, 3277, 3295, 3578, 3700
Zero-point energy: 631.8 kJ/mol
Entropy at 298.15 K (vibrations below 60 cm^-1 counted as 60): 582.6 J/(mol K)
Rotational constants (GHz): 0.925, 0.135, 0.121

CC[C@@H](F)c1c(CN)c(S)nc(CC(=O)O)c1NC(=O)O, C12H16FN3O4S

Harmonic vibrations (cm^-1): 22, 38, 55, 57, 64, 76, 82, 91, 121, 143, 154, 169, 176, 206, 227, 242, 248, 260, 278, 288, 301, 314, 329, 358, 383, 411, 444, 466, 499, 526, 530, 564, 592, 623, 633, 649, 676, 686, 712, 722, 778, 780, 793, 809, 858, 891, 900, 910, 924, 936, 970, 985, 1007, 1019, 1072, 1088, 1104, 1128, 1156, 1160, 1178, 1195, 1225, 1242, 1284, 1302, 1308, 1325, 1332, 1356, 1373, 1390, 1398, 1406, 1414, 1418, 1442, 1461, 1466, 1483, 1508, 1513, 1524, 1551, 1604, 1618, 1670, 1794, 1804, 2720, 3043, 3056, 3063, 3066, 3104, 3111, 3126, 3133, 3157, 3165, 3496, 3538, 3579, 3757, 3814
Zero-point energy: 754.8 kJ/mol
Entropy at 298.15 K (vibrations below 60 cm^-1 counted as 60): 643.1 J/(mol K)
Rotational constants (GHz): 0.307, 0.256, 0.158

CC[C@@](N)(Br)N(c1nnccc1NC)[C@@H](F)NC, C10H18BrFN6

Harmonic vibrations (cm^-1): 37, 47, 73, 79, 99, 111, 127, 130, 152, 159, 169, 177, 187, 203, 220, 232, 252, 286, 302, 316, 349, 363, 423, 434, 460, 472, 491, 522, 532, 558, 600, 619, 637, 670, 726, 778, 796, 803, 836, 843, 863, 893, 976, 986, 1001, 1025, 1045, 1082, 1093, 1098, 1113, 1120, 1140, 1160, 1161, 1171, 1202, 1240, 1247, 1266, 1294, 1346, 1361, 1370, 1382, 1396, 1412, 1422, 1436, 1460, 1473, 1475, 1492, 1498, 1499, 1504, 1513, 1517, 1523, 1534, 1554, 1617, 1635, 1659, 3019, 3026, 3054, 3076, 3080, 3106, 3112, 3125, 3131, 3142, 3145, 3153, 3191, 3216, 3512, 3558, 3616, 3620
Zero-point energy: 780.0 kJ/mol
Entropy at 298.15 K (vibrations below 60 cm^-1 counted as 60): 598.8 J/(mol K)
Rotational constants (GHz): 0.468, 0.270, 0.242